Conformers of NC(=O)c1nnc(C(=O)N[C@]23CCC[C@@]2(CC(F)(F)F)NCC3)[nH]1 (computed, isolated molecules, atoms numbered as in the SMILES, hydrogens last, from a machine-learned potential, ±0.4 kJ/mol)

conformer: shape | relative energy (kJ/mol)
1: H25-N1-C2-O3 0°; N1-C2-C4-N5 0°; N6-C7-C8-O9 177°; C7-C8-N10-C11 172°; C8-N10-C11-C12 -72° | 0.00
2: H25-N1-C2-O3 0°; N1-C2-C4-N5 0°; N6-C7-C8-O9 179°; C7-C8-N10-C11 -175°; C8-N10-C11-C12 39° | 2.63
3: H25-N1-C2-O3 -1°; N1-C2-C4-N5 0°; N6-C7-C8-O9 -179°; C7-C8-N10-C11 175°; C8-N10-C11-C12 -177°; hydrogen bond N21-H···O9 2.26 Å | 2.69
4: H25-N1-C2-O3 0°; N1-C2-C4-N5 1°; N6-C7-C8-O9 -179°; C7-C8-N10-C11 177°; C8-N10-C11-C12 -165° | 3.13
5: H25-N1-C2-O3 1°; N1-C2-C4-N5 0°; N6-C7-C8-O9 179°; C7-C8-N10-C11 -176°; C8-N10-C11-C12 -54° | 6.73